# Conformers, calculated (gas phase, atoms numbered as in the SMILES, hydrogens last, ±0.004 eV)

## C=C[C@@H](C=O)N/C=C/C(=O)OC

| conformer | shape | ΔE (eV) |
| --- | --- | --- |
| 1 | C1-C2-C3-C4 104°; C2-C3-C4-O5 123°; C2-C3-N6-C7 79°; C3-N6-C7-C8 -9°; C7-C8-C9-O10 1° | 0.000 |
| 2 | C1-C2-C3-C4 102°; C2-C3-C4-O5 123°; C2-C3-N6-C7 79°; C3-N6-C7-C8 -9°; C7-C8-C9-O10 180° | 0.034 |
| 3 | C1-C2-C3-C4 111°; C2-C3-C4-O5 125°; C2-C3-N6-C7 66°; C3-N6-C7-C8 171°; C7-C8-C9-O10 0° | 0.083 |
| 4 | C1-C2-C3-C4 -116°; C2-C3-C4-O5 126°; C2-C3-N6-C7 76°; C3-N6-C7-C8 171°; C7-C8-C9-O10 0° | 0.097 |

## C/N=C(\CC1CC1)C(F)(F)F

| conformer | shape | ΔE (eV) |
| --- | --- | --- |
| 1 | N2-C3-C4-C5 72°; C3-C4-C5-C6 158°; N2-C3-C8-F9 118° | 0.000 |
| 2 | N2-C3-C4-C5 119°; C3-C4-C5-C6 -80°; N2-C3-C8-F9 145° | 0.051 |

## CCO[C@@H]1CO[C@@H](C#Cc2csnc2F)c2cncc(S)c21

| conformer | shape | ΔE (eV) |
| --- | --- | --- |
| 1 | C1-C2-O3-C4 173°; C2-O3-C4-C5 64°; C19-C20-S21-H35 -151° | 0.000 |
| 2 | C1-C2-O3-C4 -177°; C2-O3-C4-C5 -83°; C19-C20-S21-H35 29° | 0.044 |
| 3 | C1-C2-O3-C4 -176°; C2-O3-C4-C5 -79°; C19-C20-S21-H35 -139° | 0.045 |
| 4 | C1-C2-O3-C4 -179°; C2-O3-C4-C5 -89°; C19-C20-S21-H35 25° | 0.097 |
| 5 | C1-C2-O3-C4 114°; C2-O3-C4-C5 -65°; C19-C20-S21-H35 -142° | 0.113 |

## CCO[C@@H]1CO[C@H](C#Cc2csnc2F)c2cncc(S)c21

| conformer | shape | ΔE (eV) |
| --- | --- | --- |
| 1 | C1-C2-O3-C4 -161°; C2-O3-C4-C5 80°; C19-C20-S21-H35 -159° | 0.000 |
| 2 | C1-C2-O3-C4 171°; C2-O3-C4-C5 64°; C19-C20-S21-H35 -151° | 0.013 |
| 3 | C1-C2-O3-C4 -180°; C2-O3-C4-C5 -89°; C19-C20-S21-H35 24° | 0.037 |
| 4 | C1-C2-O3-C4 -179°; C2-O3-C4-C5 -88°; C19-C20-S21-H35 25° | 0.040 |
| 5 | C1-C2-O3-C4 -175°; C2-O3-C4-C5 -74°; C19-C20-S21-H35 -145° | 0.073 |

## C/N=C(/CCl)OC(F)(F)F

| conformer | shape | ΔE (eV) |
| --- | --- | --- |
| 1 | N2-C3-C4-Cl5 -111°; N2-C3-O6-C7 -132°; C3-O6-C7-F8 43° | 0.000 |
| 2 | N2-C3-C4-Cl5 109°; N2-C3-O6-C7 136°; C3-O6-C7-F8 -164° | 0.014 |
| 3 | N2-C3-C4-Cl5 118°; N2-C3-O6-C7 -73°; C3-O6-C7-F8 -121° | 0.052 |

15
C/N=C(/CCl)OC(F)(F)F conformer 1, 0.000 eV
C -1.38 1.83 0.47
N -0.98 0.98 -0.64
C -0.29 -0.05 -0.44
C 0.11 -0.93 -1.58
Cl -0.74 -2.50 -1.47
O 0.06 -0.46 0.85
C 1.35 -0.79 1.10
F 2.20 0.07 0.54
F 1.67 -2.00 0.66
F 1.53 -0.77 2.41
H -1.15 2.86 0.20
H -2.46 1.76 0.58
H -0.90 1.58 1.41
H -0.19 -0.45 -2.50
H 1.17 -1.15 -1.59

15
C/N=C(/CCl)OC(F)(F)F conformer 2, 0.014 eV
C -0.59 0.69 -2.15
N -1.18 0.59 -0.82
C -0.54 0.01 0.09
C -1.10 -0.14 1.46
Cl -1.52 -1.85 1.78
O 0.69 -0.60 -0.18
C 1.72 -0.42 0.67
F 2.83 -0.79 0.05
F 1.61 -1.15 1.78
F 1.84 0.85 1.04
H 0.16 1.47 -2.15
H -1.38 0.96 -2.85
H -0.12 -0.24 -2.47
H -0.41 0.17 2.24
H -2.01 0.44 1.51

15
C/N=C(/CCl)OC(F)(F)F conformer 3, 0.052 eV
C -1.31 1.26 0.96
N 0.08 1.28 0.56
C 0.53 0.46 -0.26
C 1.94 0.49 -0.74
Cl 2.79 -1.01 -0.28
O -0.23 -0.52 -0.93
C -0.68 -1.61 -0.28
F -0.22 -2.71 -0.85
F -2.01 -1.66 -0.34
F -0.33 -1.63 1.00
H -1.40 0.72 1.90
H -1.63 2.28 1.13
H -1.96 0.79 0.22
H 1.97 0.55 -1.82
H 2.46 1.32 -0.29

## c1ccc2c(CNC3CC3)snc2c1

| conformer | shape | ΔE (eV) |
| --- | --- | --- |
| 1 | C4-C5-C6-N7 76°; C5-C6-N7-C8 64°; C6-N7-C8-C9 154° | 0.000 |
| 2 | C4-C5-C6-N7 -60°; C5-C6-N7-C8 -69°; C6-N7-C8-C9 94° | 0.010 |
| 3 | C4-C5-C6-N7 57°; C5-C6-N7-C8 179°; C6-N7-C8-C9 87° | 0.013 |
| 4 | C4-C5-C6-N7 84°; C5-C6-N7-C8 -177°; C6-N7-C8-C9 -87° | 0.042 |
| 5 | C4-C5-C6-N7 55°; C5-C6-N7-C8 67°; C6-N7-C8-C9 139° | 0.085 |